Calculated conformers of COc1ccc2cc(SC)oc2c1 (isolated molecules, atoms numbered as in the SMILES, hydrogens last, ±0.4 kJ/mol):

| conformer | shape | ΔE (kJ/mol) |
| --- | --- | --- |
| 1 | C1-O2-C3-C4 180°; C7-C8-S9-C10 124° | 0.00 |
| 2 | C1-O2-C3-C4 -180°; C7-C8-S9-C10 -1° | 2.75 |
| 3 | C1-O2-C3-C4 1°; C7-C8-S9-C10 123° | 2.98 |
| 4 | C1-O2-C3-C4 180°; C7-C8-S9-C10 -180° | 7.61 |
| 5 | C1-O2-C3-C4 0°; C7-C8-S9-C10 -179° | 9.64 |